## Computed electron affinities of radicals (isolated molecules, 298.15 K, ±0.5 kcal/mol)

| radical | anion | electron affinity (kcal/mol) |
| --- | --- | --- |
| [NH]C1CCCC1C=O | [NH-]C1CCCC1C=O | 30.9 |
| NC1CCC[C]1C=O | NC1CCC[C-]1C=O | 40.8 |